# Calculated reaction enthalpies from bond strengths (isolated molecules, 298.15 K, bond dissociation enthalpies in kJ/mol, ±2 kJ/mol)

OCC=CCC(F)(F)F + N -> NF + OCC=CCC(F)F: ΔH 268 kJ/mol
  broken: F-C in OCC=CCC(F)(F)F 535, N-H in N 449
  formed: F-N in NF 292, C-H in OCC=CCC(F)F 424

O=[N+]([O-])c1ccc(C2CO2)cc1 + CCl -> C + O=[N+]([O-])c1ccc(C2OC2Cl)cc1: ΔH -25 kJ/mol
  broken: H-C in O=[N+]([O-])c1ccc(C2CO2)cc1 435, C-Cl in CCl 350
  formed: H-C in C 438, C-Cl in O=[N+]([O-])c1ccc(C2OC2Cl)cc1 372

Cc1nc2ccc(CO)cc2[nH]1 + O -> OO + Cc1ccc2nc(C)[nH]c2c1: ΔH 254 kJ/mol
  broken: O-C in Cc1nc2ccc(CO)cc2[nH]1 340, O-H in O 496
  formed: O-O in OO 210, C-H in Cc1ccc2nc(C)[nH]c2c1 372

N#CC1CCCC(CO)C1 + O -> N#CC1CCC(O)C(CO)C1 + [H][H]: ΔH 69 kJ/mol
  broken: C-H in N#CC1CCCC(CO)C1 417, O-H in O 496
  formed: C-O in N#CC1CCC(O)C(CO)C1 409, H-H in [H][H] 435